Calculated positions (Å) and forces (eV/Å, ±0.009), a distorted molecule. Atoms in the order of the SMILES, hydrogens last

COC[C@@H]1N[C@@H]1N(C)C:

Energy above the relaxed shape: 8.203 eV

atom x y z Fx Fy Fz
C1 -1.711 2.643 0.501 -4.368 4.058 8.675
O2 -1.100 1.867 -0.258 2.863 -4.914 -7.066
C3 -1.545 0.490 -0.144 -2.172 -0.109 3.280
C4 -0.935 -0.473 -1.150 -2.478 4.756 2.595
N5 -0.804 -1.822 -0.839 -5.073 1.316 9.317
C6 0.233 -1.076 -0.778 10.340 0.766 -7.508
N7 1.060 -0.773 0.146 5.848 -0.595 10.951
C8 1.963 0.409 0.218 1.209 -3.481 -0.709
C9 1.920 -1.941 0.788 -11.469 0.565 1.776
H10 -1.474 3.718 0.611 0.699 -0.439 -1.378
H11 -2.884 2.683 0.547 1.695 -0.651 -0.580
H12 -1.380 2.308 1.582 -1.187 0.594 -0.736
H13 -1.196 0.286 1.040 -1.409 -0.276 -3.046
H14 -2.768 0.439 -0.306 2.911 0.351 0.845
H15 -1.006 -0.025 -2.043 -0.349 0.564 -3.737
H16 -0.893 -2.349 -1.512 -0.923 -6.860 -8.189
H17 1.115 -1.265 -1.702 -2.471 0.078 0.090
H18 2.864 0.208 -0.536 -1.697 0.948 1.147
H19 2.404 0.464 1.264 -0.778 0.107 -1.393
H20 1.285 1.152 -0.015 -0.383 2.530 -0.610
H21 2.481 -2.312 0.128 5.315 -2.755 -4.648
H22 2.039 -1.883 1.819 1.040 0.709 1.300
H23 0.880 -3.017 0.878 2.838 2.737 -0.376